Geometry, computed (isolated molecules, Å, at the energy minimum)

17
C6H6N2O2S
H -2.8505 2.0414 1.6252
H 3.2705 0.2488 -3.5148
C 2.0816 -0.4524 -1.7082
C 0.7266 -0.9611 0.1655
N 1.5982 0.7796 -1.7928
N 0.6675 1.1795 -0.9176
H -2.1980 1.1092 2.9628
H 2.0907 -2.3717 -0.6994
S 3.2973 -0.9294 -2.8814
O -2.1292 -0.7431 0.4733
H 0.3469 -1.5984 0.9480
O -0.6369 0.8997 0.8996
C 1.6715 -1.3769 -0.7325
C -1.8424 0.2688 1.0459
C 0.2619 0.3487 0.0109
C -2.7022 1.0318 2.0018
H -3.6534 0.5255 2.1135
SMILES: CC(=O)Oc1ccc(S)nn1

18
C6H5N3O4
C -1.2715 -2.9553 1.9715
N 1.6062 -0.0776 0.1062
C 0.3235 -0.3631 -0.0128
O -1.7481 -0.6093 1.6730
C -0.6064 0.4098 -0.7137
H -1.6426 0.1205 -0.7707
H -0.7375 2.2239 -1.8824
O 2.9986 3.2412 -1.5309
C -0.1241 1.5468 -1.3117
H -2.1410 -2.9741 2.6177
N 2.0734 1.0262 -0.4758
N 1.8335 2.9966 -1.7535
O -0.0173 -1.5567 0.5658
H -0.3803 -3.2368 2.5281
O 1.0763 3.6636 -2.4490
H -1.3873 -3.6628 1.1536
C 1.2369 1.7847 -1.1399
C -1.0922 -1.5778 1.4243
SMILES: CC(=O)Oc1ccc([N+](=O)[O-])nn1

15
C6H5BrN2O
N 0.7690 -0.7677 -0.4238
C -1.1921 -0.0755 0.7786
H 2.4074 1.4406 -0.6421
C -0.0492 0.1820 0.0125
C 0.3010 1.5978 -0.3551
C -0.5538 -2.3291 0.5855
C 1.5370 1.8265 -1.1702
Br -0.8390 -4.1522 0.9459
C -1.4598 -1.3857 1.0815
H 1.6421 2.8897 -1.3579
H -2.3131 -1.6924 1.6659
H 1.4744 1.2730 -2.1054
H -1.8142 0.7459 1.1010
N 0.5150 -2.0478 -0.1349
O -0.4246 2.4949 0.0184
SMILES: CC(=O)c1ccc(Br)nn1

18
C7H6N2O3
H -3.1837 1.2704 0.0999
H 0.4425 -2.8517 1.6561
O -3.2245 2.2069 -0.1623
O 2.7795 -1.6009 0.0681
N -0.6005 -0.7035 0.2801
C 0.3970 1.7456 -0.5453
H 1.7209 -3.7634 0.8015
C -0.9513 1.4978 -0.2871
C 1.5895 -1.7228 0.2611
C -1.9807 2.5832 -0.4500
H 0.1910 -3.3106 -0.0081
C 1.2549 0.6879 -0.3695
O -1.6883 3.6892 -0.8110
C 0.6973 -0.5263 0.0481
H 0.7094 2.7289 -0.8626
N -1.4259 0.3230 0.1090
C 0.9529 -3.0032 0.7063
H 2.3200 0.7495 -0.5344
SMILES: CC(=O)c1ccc(C(=O)O)nn1